Enthalpies of isomers, calculated (gas phase, 298.15 K):

C7H14N2 (±0.8 kJ/mol):

isomer: ΔH relative to the lowest isomer listed (kJ/mol)
- C[C@H]1CN[C@@H]2NCC[C@@H]21: 0
- C[C@H]1CN[C@H]2NCC[C@H]21: 8
- C[C@H]1CN[C@H]2NCC[C@@H]21: 59
- C[C@H]1CN[C@@H]2NCC[C@H]21: 63

C14H13N3O4 (±1.3 kJ/mol):

- O=[N+]([O-])c1ccc([C@H](O)O[C@H]2CCc3nccnc32)cc1: 0
- O=[N+]([O-])c1ccc([C@H](O)O[C@@H]2CCc3nccnc32)cc1: 4

C6H11F3O3 (±0.9 kJ/mol):

- COCC[C@H](O)[C@@H](O)C(F)(F)F: 0
- COCC[C@H](O)[C@H](O)C(F)(F)F: 3

C5H5ClO (±0.7 kJ/mol):

- C=C/C=C/C(=O)Cl: 0
- C=C/C=C\C(=O)Cl: 7

C11H19BrF2N2O (±1.1 kJ/mol):

- CCO[C@H]1[C@H](C(F)F)[C@@H]2CCN[C@@H]2CN[C@@H]1Br: 0
- CCO[C@H]1[C@H](C(F)F)[C@@H]2CCN[C@@H]2CN[C@H]1Br: 11
- CCO[C@H]1[C@H](C(F)F)[C@H]2CCN[C@H]2CN[C@H]1Br: 11
- CCO[C@H]1[C@H](C(F)F)[C@@H]2CCN[C@H]2CN[C@@H]1Br: 15

C6H10BrNS (±1.7 kJ/mol):

- CS[C@H](Br)CCCC#N: 0
- C=C[C@H](Br)N/C=C\SC: 93
- C=C[C@H](CN)S/C=C\Br: 117

C4H6BrNO2 (±1.5 kJ/mol):

- NC(=O)[C@H](Br)CC=O: 0
- C/N=C(\Br)CC(=O)O: 11
- C/N=C(\CBr)C(=O)O: 35
- CC(=O)C[C@H](Br)N=O: 252
- CC(=O)[C@H](CBr)N=O: 261
- O=N[C@H](CBr)[C@@H]1CO1: 380

C6H7NO2 (±0.8 kJ/mol):

- N#C[C@H](C=O)/C=C/CO: 0
- N#C[C@H](C=O)/C=C\CO: 2